Enthalpies of homolysis, computed (gas phase, 298.15 K, ±0.5 kcal/mol)

COC(=O)c1cccc(OCNC(C)=O)c1

| bond | radicals formed | enthalpy of homolysis (kcal/mol) |
| --- | --- | --- |
| C-O | COC(=O)c1cccc([O])c1 + [CH2]NC(C)=O | 64.5 |
| C-O | [CH3] (methyl radical) + CC(=O)NCOc1cccc(C([O])=O)c1 | 87.3 |
| C-C | COC(=O)c1cccc(OCN[C]=O)c1 + [CH3] (methyl radical) | 89.4 |
| C-H | COC(=O)c1cccc(O[CH]NC(C)=O)c1 + [H] (hydrogen atom) | 95.6 |
| C-N | COC(=O)c1cccc(OC[NH])c1 + C[C]=O (acetyl radical) | 96.6 |
| C-N | [CH2]Oc1cccc(C(=O)OC)c1 + CC([NH])=O | 96.7 |
| C-H | [CH2]OC(=O)c1cccc(OCNC(C)=O)c1 + [H] (hydrogen atom) | 99.2 |
| C-H | [CH2]C(=O)NCOc1cccc(C(=O)OC)c1 + [H] (hydrogen atom) | 99.7 |
| C-O | C[O] (methoxy radical) + CC(=O)NCOc1cccc([C]=O)c1 | 100.5 |
| C-O | COC(=O)c1c[c]ccc1 + CC(=O)NC[O] | 102.2 |
| C-C | CO[C]=O + CC(=O)NCOc1c[c]ccc1 | 107.5 |
| N-H | COC(=O)c1cccc(OC[N]C(C)=O)c1 + [H] (hydrogen atom) | 108.9 |
| C-H | COC(=O)c1c[c]cc(OCNC(C)=O)c1 + [H] (hydrogen atom) | 112.9 |
| C-H | COC(=O)c1cc[c]c(OCNC(C)=O)c1 + [H] (hydrogen atom) | 113.8 |
| C-H | COC(=O)c1[c]c(OCNC(C)=O)ccc1 + [H] (hydrogen atom) | 114.1 |
| C-H | COC(=O)c1[c]ccc(OCNC(C)=O)c1 + [H] (hydrogen atom) | 114.6 |

CP(C)C1CCNO1

| bond | radicals formed | enthalpy of homolysis (kcal/mol) |
| --- | --- | --- |
| C-P | C[P]C + [CH]1CCNO1 | 68.9 |
| C-P | [CH3] (methyl radical) + C[P]C1CCNO1 | 75.3 |
| N-H | CP(C)C1CC[N]O1 + [H] (hydrogen atom) | 78.8 |
| C-H | CP(C)[C]1CCNO1 + [H] (hydrogen atom) | 89.9 |
| C-H | CP(C)C1C[CH]NO1 + [H] (hydrogen atom) | 95.4 |
| C-H | [CH2]P(C)C1CCNO1 + [H] (hydrogen atom) | 97.2 |
| C-H | CP(C)C1[CH]CNO1 + [H] (hydrogen atom) | 97.8 |